## Computed bond lengths and angles (isolated molecules, atoms numbered as in the SMILES, hydrogens last)

### N#C[C@H]1CN[C@H](O)C[C@@H]1Sc1nnno1

{"bond": "N1#C2", "length_angstrom": 1.157}
{"bond": "C2-C3", "length_angstrom": 1.462}
{"bond": "C3-C4", "length_angstrom": 1.547}
{"bond": "C4-N5", "length_angstrom": 1.450}
{"bond": "N5-C6", "length_angstrom": 1.452}
{"bond": "C6-O7", "length_angstrom": 1.399}
{"bond": "C6-C8", "length_angstrom": 1.521}
{"bond": "C8-C9", "length_angstrom": 1.525}
{"bond": "C9-S10", "length_angstrom": 1.821}
{"bond": "S10-C11", "length_angstrom": 1.726}
{"bond": "C11:N12", "length_angstrom": 1.306}
{"bond": "N12:N13", "length_angstrom": 1.378}
{"bond": "N13:N14", "length_angstrom": 1.242}
{"bond": "N14:O15", "length_angstrom": 1.440}
{"bond": "C9-C3", "length_angstrom": 1.536}
{"bond": "O15:C11", "length_angstrom": 1.324}

{"angle": "N1-C2-C3", "value_degrees": 177.2}
{"angle": "C2-C3-C4", "value_degrees": 109.7}
{"angle": "C2-C3-C9", "value_degrees": 111.2}
{"angle": "C4-C3-C9", "value_degrees": 109.5}
{"angle": "C3-C4-N5", "value_degrees": 112.9}
{"angle": "C4-N5-C6", "value_degrees": 111.4}
{"angle": "N5-C6-O7", "value_degrees": 109.8}
{"angle": "N5-C6-C8", "value_degrees": 113.0}
{"angle": "O7-C6-C8", "value_degrees": 107.1}
{"angle": "C6-C8-C9", "value_degrees": 109.6}
{"angle": "C8-C9-S10", "value_degrees": 113.1}
{"angle": "C8-C9-C3", "value_degrees": 111.6}
{"angle": "S10-C9-C3", "value_degrees": 113.9}
{"angle": "C9-S10-C11", "value_degrees": 102.1}

### N#C[C@H]1CN[C@@H](O)C[C@H]1Sc1nnno1

{"bond": "N1#C2", "length_angstrom": 1.157}
{"bond": "C2-C3", "length_angstrom": 1.465}
{"bond": "C3-C4", "length_angstrom": 1.545}
{"bond": "C4-N5", "length_angstrom": 1.452}
{"bond": "N5-C6", "length_angstrom": 1.452}
{"bond": "C6-O7", "length_angstrom": 1.399}
{"bond": "C6-C8", "length_angstrom": 1.523}
{"bond": "C8-C9", "length_angstrom": 1.526}
{"bond": "C9-S10", "length_angstrom": 1.818}
{"bond": "S10-C11", "length_angstrom": 1.724}
{"bond": "C11:N12", "length_angstrom": 1.306}
{"bond": "N12:N13", "length_angstrom": 1.377}
{"bond": "N13:N14", "length_angstrom": 1.242}
{"bond": "N14:O15", "length_angstrom": 1.445}
{"bond": "C9-C3", "length_angstrom": 1.536}
{"bond": "O15:C11", "length_angstrom": 1.321}

{"angle": "N1-C2-C3", "value_degrees": 176.5}
{"angle": "C2-C3-C4", "value_degrees": 109.2}
{"angle": "C2-C3-C9", "value_degrees": 111.0}
{"angle": "C4-C3-C9", "value_degrees": 108.5}
{"angle": "C3-C4-N5", "value_degrees": 113.1}
{"angle": "C4-N5-C6", "value_degrees": 111.6}
{"angle": "N5-C6-O7", "value_degrees": 109.7}
{"angle": "N5-C6-C8", "value_degrees": 113.6}
{"angle": "O7-C6-C8", "value_degrees": 107.1}
{"angle": "C6-C8-C9", "value_degrees": 109.0}
{"angle": "C8-C9-S10", "value_degrees": 107.6}
{"angle": "C8-C9-C3", "value_degrees": 111.3}
{"angle": "S10-C9-C3", "value_degrees": 113.4}
{"angle": "C9-S10-C11", "value_degrees": 98.9}